A relaxed molecule, computed positions (Å). Atoms in the order of the SMILES, hydrogens last

C[S@@](=O)[C@](N)(C#N)CS

Bonds of each atom but hydrogen, with their lengths:
C1: S2 1.79, H10 1.08, H11 1.08, H12 1.09
S2: C1 1.79, O3 1.47, C4 1.87
O3: S2 1.47
C4: S2 1.87, N5 1.44, C6 1.47, C8 1.52
N5: C4 1.44, H13 1.02, H14 1.01
C6: C4 1.47, N7 1.15
N7: C6 1.15
C8: C4 1.52, S9 1.81, H15 1.08, H16 1.09
S9: C8 1.81, H17 1.34

Double bond: S2=O3
Triple bond: C6#N7

17
C[S@@](=O)[C@](N)(C#N)CS
C 1.11 1.67 1.35
S 0.39 0.05 1.59
O -0.89 0.25 2.29
C -0.02 -0.30 -0.20
N 1.23 -0.41 -0.91
C -0.90 0.77 -0.70
N -1.54 1.64 -1.10
C -0.76 -1.63 -0.16
S -1.21 -2.26 -1.80
H 1.38 2.02 2.34
H 0.37 2.33 0.91
H 2.01 1.59 0.74
H 1.09 -1.02 -1.72
H 1.55 0.48 -1.25
H -0.10 -2.37 0.27
H -1.64 -1.54 0.47
H -2.08 -1.29 -2.10